# Calculated enthalpies of isomers (gas phase, 298.15 K)

## C13H23BrN4O (±0.013 eV)

isomer                                       relative enthalpy (eV)
CC(C)[C@@H]1CC[C@H](CCc2nnno2)CCN[C@@H]1Br   0.123
CC(C)[C@@H]1CC[C@@H](CCc2nnno2)CCN[C@@H]1Br  0.051
CC(C)[C@@H]1CC[C@@H](CCc2nnno2)CCN[C@H]1Br   0.010
CC(C)[C@@H]1CC[C@H](CCc2nnno2)CCN[C@H]1Br    0.000

## C11H12N2O3 (±0.011 eV)

isomer                                    relative enthalpy (eV)
C=C[C@@H](O)N/C=C\c1ccc([N+](=O)[O-])cc1  0.044
C=C[C@@H](O)N/C=C/c1ccc([N+](=O)[O-])cc1  0.000

## C6H4N2O2 (±0.02 eV)

isomer                         relative enthalpy (eV)
C#Cc1ccc([N+](=O)[O-])[nH]1    3.902
N#Cc1cc([C@@H]2CO2)no1         2.621
N#CC(=O)/C=C/[C@@H](O)C#N      1.289
N#C[C@@H]1C[C@@H](C#N)C(=O)O1  0.103
C#Cc1cc(=O)[nH]c(=O)[nH]1      0.000

## C15H19NO4S (±0.013 eV)

isomer                                                relative enthalpy (eV)
NC(=O)[C@@H]1O[C@H]2OCC[C@@H]2[C@](S)(CCc2ccccc2)O1   0.475
NC(=O)[C@@H]1O[C@H]2OCC[C@@H]2[C@@](S)(CCc2ccccc2)O1  0.456
NC(=O)[C@@H]1O[C@@H]2OCC[C@H]2[C@](S)(CCc2ccccc2)O1   0.319
NC(=O)[C@@H]1O[C@@H]2OCC[C@@H]2[C@](S)(CCc2ccccc2)O1  0.000

## C16H30O3Si (±0.04 eV)

isomer                                                          relative enthalpy (eV)
COC[Si](C)(C)[C@@]12CC[C@@H]1OC[C@@H]1CCOCCC[C@H]12             1.051
C[Si](C)(C)[C@@H]1COCC[C@@H]1[C@H](O)[C@@H]1CO[C@H]2CC[C@H]2C1  0.000

## C13H15NO4 (±0.012 eV)

isomer                                      relative enthalpy (eV)
C=C[C@@H](OC/C=C\OC)c1ccc([N+](=O)[O-])cc1  0.072
C=C[C@@H](OC/C=C/OC)c1ccc([N+](=O)[O-])cc1  0.000

## C5H4F2N4O2 (±0.01 eV)

isomer                    relative enthalpy (eV)
O/N=C\C(=C\C(F)F)c1nnon1  0.142
O/N=C\C(=C/C(F)F)c1nnon1  0.064
O/N=C/C(=C/C(F)F)c1nnon1  0.033
O/N=C/C(=C\C(F)F)c1nnon1  0.000

## C7H7NOS (±0.009 eV)

isomer              relative enthalpy (eV)
NC(=O)/C=C\c1cccs1  0.149
NC(=O)/C=C/c1cccs1  0.000